## Reaction thermochemistry, calculated (isolated molecules, 298.15 K, ±3 kJ/mol)

reaction: ΔH (kJ/mol)
CP(C)c1nncs1 + ClCl -> CP(C)c1nnc(Cl)s1 + Cl: -106
O=P(O)(O)OC=CCF + C=CC=C -> O=P(O)(O)OC1CC=CCC1CF: -190